Reaction enthalpies from bond strengths, computed (isolated molecules, 298.15 K, bond dissociation enthalpies in kcal/mol, machine-learned potential, ±0.5 kcal/mol)

CC(C)c1coc(Br)n1 + S -> CS + CCc1coc(Br)n1; broken C-C in CC(C)c1coc(Br)n1 78.0, S-H in S 90.9; formed C-S in CS 74.4, C-H in CCc1coc(Br)n1 88.4; ΔH 168.9 - 162.8 = 6.1 kcal/mol

CC(C)c1coc(C(C)C)n1 + OO -> CC(C)c1nc(O)co1 + CC(C)O; broken C-C in CC(C)c1coc(C(C)C)n1 109.2, O-O in OO 50.1; formed C-O in CC(C)c1nc(O)co1 117.4, C-O in CC(C)O 95.4; ΔH 159.3 - 212.8 = -53.5 kcal/mol